Geometry, computed (gas phase, Å, at the energy minimum)

C1C[C@H]2CCC[C@@H]3CCN[C@H]3C[C@H]2C1, C13H23N:

37
C1C[C@H]2CCC[C@@H]3CCN[C@H]3C[C@H]2C1 C13H23N
C 1.393 -0.268 0.825
H 0.121 -1.954 1.052
H 0.988 -0.551 3.589
C -1.351 0.705 -1.101
C 0.320 -1.028 1.600
C -1.691 0.889 -2.585
H -1.388 -0.004 -3.141
H 2.145 0.335 -1.050
C 2.548 -1.542 2.442
H -1.315 -0.419 2.864
C 1.082 -1.379 2.884
H 3.414 -0.679 0.767
C -0.835 2.070 -3.012
H -2.410 -1.727 1.170
C 0.502 1.728 -2.366
C 1.179 0.005 -0.653
H 3.202 -0.917 3.057
H 2.895 -2.571 2.532
H -1.919 1.463 -0.550
H 0.951 -0.928 -1.173
H 1.518 0.708 1.330
H -0.767 2.197 -4.092
C -2.117 -0.707 0.907
H -2.760 1.029 -2.743
H -1.040 -1.415 -0.829
N 2.551 -1.135 1.028
H -1.240 2.993 -2.590
H 1.008 0.979 -2.980
H -2.691 -0.954 -1.128
C 0.163 1.101 -0.993
C -0.986 -0.272 1.833
C -1.791 -0.662 -0.582
H 0.256 1.876 -0.228
H 1.178 2.578 -2.272
H -0.808 0.802 1.725
H -2.991 -0.077 1.093
H 0.685 -2.268 3.370

Rotational constants (GHz): 1.269, 0.465, 0.368

CC(=O)N[C@H]1CCCC[C@H]1C(C)(C)C, C12H23NO:

37
CC(=O)N[C@H]1CCCC[C@H]1C(C)(C)C C12H23NO
H 0.949 1.405 2.157
H -0.521 -2.884 0.640
C -1.044 -0.284 1.518
H -1.430 0.401 2.274
H -1.879 0.702 -0.165
H -0.076 -0.629 1.894
H 3.292 -2.821 -1.332
C -0.349 -0.527 -0.887
C 3.242 -1.746 -1.166
H -0.310 -0.032 -1.854
H -2.250 -1.383 -1.379
H -0.638 2.368 -1.742
C 0.242 2.326 -1.097
N 1.017 -0.950 -0.616
H -0.567 3.787 1.036
C -1.977 -1.485 1.381
C 1.887 -1.250 -1.614
C -1.061 2.818 0.947
H 1.605 2.724 1.197
H 0.645 3.337 -1.017
C -0.119 1.802 0.293
C -1.473 -2.452 0.317
C 1.156 1.731 1.137
O 1.602 -1.129 -2.794
H 4.003 -1.277 -1.784
H 1.895 1.063 0.699
H -0.875 -2.408 -1.771
H 3.444 -1.541 -0.117
C -1.281 -1.736 -1.014
H -2.166 -3.285 0.198
H -1.962 2.954 0.346
H -1.363 2.509 1.947
H 1.296 -1.138 0.329
C -0.870 0.446 0.182
H -2.079 -1.992 2.342
H 0.992 1.705 -1.586
H -2.974 -1.130 1.101

Rotational constants (GHz): 0.787, 0.588, 0.422